## Computed bond dissociation enthalpies (gas phase, 298.15 K, ±2 kJ/mol)

### Cc1cncc(C(=O)O)c1

| bond | radicals formed | bond dissociation enthalpy (kJ/mol) |
| --- | --- | --- |
| C-H | Cc1[c]c(C(=O)O)cnc1 + [H] (hydrogen atom) | 474 |
| O-H | Cc1cncc(C([O])=O)c1 + [H] (hydrogen atom) | 461 |
| C-O | Cc1cncc([C]=O)c1 + [OH] (hydroxyl radical) | 459 |
| C-H | Cc1cn[c]c(C(=O)O)c1 + [H] (hydrogen atom) | 454 |
| C-H | Cc1[c]ncc(C(=O)O)c1 + [H] (hydrogen atom) | 448 |
| C-C | Cc1c[c]cnc1 + O=[C]O | 445 |
| C-C | [CH3] (methyl radical) + O=C(O)c1c[c]cnc1 | 437 |
| C-H | [CH2]c1cncc(C(=O)O)c1 + [H] (hydrogen atom) | 378 |

### Cc1cncc(CN)c1

| bond | radicals formed | bond dissociation enthalpy (kJ/mol) |
| --- | --- | --- |
| C-H | Cc1[c]c(CN)cnc1 + [H] (hydrogen atom) | 468 |
| C-H | Cc1cn[c]c(CN)c1 + [H] (hydrogen atom) | 447 |
| C-H | Cc1[c]ncc(CN)c1 + [H] (hydrogen atom) | 447 |
| C-C | [CH3] (methyl radical) + NCc1c[c]cnc1 | 433 |
| N-H | Cc1cncc(C[NH])c1 + [H] (hydrogen atom) | 419 |
| C-C | Cc1c[c]cnc1 + [CH2]N | 400 |
| C-H | [CH2]c1cncc(CN)c1 + [H] (hydrogen atom) | 376 |
| C-H | Cc1cncc([CH]N)c1 + [H] (hydrogen atom) | 335 |
| C-N | [CH2]c1cncc(C)c1 + [NH2] (amino radical) | 307 |